Computed bond strengths (gas phase, 298.15 K, some bonds left out, ±0.5 kcal/mol)

**CCC1CCN(CN)C1**

bond  radicals formed                            bond dissociation enthalpy (kcal/mol)
C-H   [CH2]CC1CCN(CN)C1 + [H] (hydrogen atom)    101.3
N-H   CCC1CCN(C[NH])C1 + [H] (hydrogen atom)     101.2
C-H   C[CH]C1CCN(CN)C1 + [H] (hydrogen atom)     98.8
C-H   CCC1[CH]CN(CN)C1 + [H] (hydrogen atom)     97.6
C-H   CC[C]1CCN(CN)C1 + [H] (hydrogen atom)      96.2
C-H   CCC1CCN([CH]N)C1 + [H] (hydrogen atom)     92.1
C-H   CCC1C[CH]N(CN)C1 + [H] (hydrogen atom)     90.7
C-H   CCC1[CH]N(CN)CC1 + [H] (hydrogen atom)     90.6
C-C   [CH3] (methyl radical) + [CH2]C1CCN(CN)C1  89.6
C-C   [CH2]C (ethyl radical) + NCN1C[CH]CC1      86.3
C-N   [CH2]N1CCC(CC)C1 + [NH2] (amino radical)   80.1
C-N   CCC1CC[N]C1 + [CH2]N                       73.7

**CCC1CCN(Cl)C1**

bond  radicals formed                            bond dissociation enthalpy (kcal/mol)
C-H   [CH2]CC1CCN(Cl)C1 + [H] (hydrogen atom)    101.4
C-H   C[CH]C1CCN(Cl)C1 + [H] (hydrogen atom)     99.1
C-H   CCC1[CH]CN(Cl)C1 + [H] (hydrogen atom)     98.1
C-H   CC[C]1CCN(Cl)C1 + [H] (hydrogen atom)      96.3
C-C   [CH3] (methyl radical) + [CH2]C1CCN(Cl)C1  89.9
C-C   [CH2]C (ethyl radical) + ClN1C[CH]CC1      86.9
Cl-N  CCC1CC[N]C1 + [Cl] (chlorine atom)         55.8

**CCC1CCN(F)C1**

bond  radicals formed                           bond dissociation enthalpy (kcal/mol)
C-H   [CH2]CC1CCN(F)C1 + [H] (hydrogen atom)    101.3
C-H   C[CH]C1CCN(F)C1 + [H] (hydrogen atom)     98.7
C-H   CCC1[CH]CN(F)C1 + [H] (hydrogen atom)     98.2
C-H   CC[C]1CCN(F)C1 + [H] (hydrogen atom)      96.3
C-C   [CH3] (methyl radical) + [CH2]C1CCN(F)C1  89.4
C-C   [CH2]C (ethyl radical) + FN1C[CH]CC1      86.5
F-N   CCC1CC[N]C1 + [F] (fluorine atom)         69.0

**CCC1CCN(N)C1**

bond  radicals formed                           bond dissociation enthalpy (kcal/mol)
C-H   [CH2]CC1CCN(N)C1 + [H] (hydrogen atom)    101.6
C-H   C[CH]C1CCN(N)C1 + [H] (hydrogen atom)     99.2
C-H   CCC1[CH]CN(N)C1 + [H] (hydrogen atom)     97.8
C-H   CC[C]1CCN(N)C1 + [H] (hydrogen atom)      96.1
C-H   CCC1C[CH]N(N)C1 + [H] (hydrogen atom)     91.6
C-H   CCC1[CH]N(N)CC1 + [H] (hydrogen atom)     91.3
C-C   [CH3] (methyl radical) + [CH2]C1CCN(N)C1  89.7
C-C   [CH2]C (ethyl radical) + NN1C[CH]CC1      86.5
N-H   CCC1CCN([NH])C1 + [H] (hydrogen atom)     80.1
N-N   CCC1CC[N]C1 + [NH2] (amino radical)       60.5

**CCC1CCN(OC)C1**

bond  radicals formed                            bond dissociation enthalpy (kcal/mol)
C-H   [CH2]CC1CCN(OC)C1 + [H] (hydrogen atom)    101.5
C-H   C[CH]C1CCN(OC)C1 + [H] (hydrogen atom)     98.6
C-H   CCC1[CH]CN(OC)C1 + [H] (hydrogen atom)     98.0
C-H   CC[C]1CCN(OC)C1 + [H] (hydrogen atom)      96.3
C-H   [CH2]ON1CCC(CC)C1 + [H] (hydrogen atom)    96.2
C-H   CCC1[CH]N(OC)CC1 + [H] (hydrogen atom)     93.2
C-H   CCC1C[CH]N(OC)C1 + [H] (hydrogen atom)     93.1
C-C   [CH3] (methyl radical) + [CH2]C1CCN(OC)C1  89.9
C-C   [CH2]C (ethyl radical) + CON1C[CH]CC1      86.5
N-O   CCC1CC[N]C1 + C[O] (methoxy radical)       51.6
C-O   CCC1CCN([O])C1 + [CH3] (methyl radical)    51.5

**CCC1CCN(S)C1**

bond  radicals formed                           bond dissociation enthalpy (kcal/mol)
C-H   [CH2]CC1CCN(S)C1 + [H] (hydrogen atom)    101.6
C-H   C[CH]C1CCN(S)C1 + [H] (hydrogen atom)     98.9
C-H   CCC1[CH]CN(S)C1 + [H] (hydrogen atom)     97.8
C-H   CC[C]1CCN(S)C1 + [H] (hydrogen atom)      96.2
C-H   CCC1[CH]N(S)CC1 + [H] (hydrogen atom)     91.8
C-H   CCC1C[CH]N(S)C1 + [H] (hydrogen atom)     91.7
C-C   [CH3] (methyl radical) + [CH2]C1CCN(S)C1  89.8
C-C   [CH2]C (ethyl radical) + SN1C[CH]CC1      86.6
S-H   CCC1CCN([S])C1 + [H] (hydrogen atom)      68.3
N-S   CCC1CC[N]C1 + [SH] (sulfanyl radical)     59.8